Computed effects of one substituent (gas phase, 298.15 K, ±2 kJ/mol)

Bond dissociation enthalpy:

| substituent | molecule | product | bond dissociation enthalpy (kJ/mol) |
| --- | --- | --- | --- |
| acetamido | CC(=O)Nc1cccc(C(=O)OCS(C)(=O)=O)c1 | CC(=O)Nc1cccc(C(=O)O[CH]S(C)(=O)=O)c1 + [H] | 412.5 |
| cyclopropyl | CS(=O)(=O)COC(=O)c1cccc(C2CC2)c1 | CS(=O)(=O)[CH]OC(=O)c1cccc(C2CC2)c1 + [H] | 412.5 |
| methylsulfonyl | CS(=O)(=O)COC(=O)c1cccc(S(C)(=O)=O)c1 | CS(=O)(=O)[CH]OC(=O)c1cccc(S(C)(=O)=O)c1 + [H] | 413.0 |
| vinyl | C=Cc1cccc(C(=O)OCS(C)(=O)=O)c1 | C=Cc1cccc(C(=O)O[CH]S(C)(=O)=O)c1 + [H] | 413.2 |
| isopropyl | CC(C)c1cccc(C(=O)OCS(C)(=O)=O)c1 | CC(C)c1cccc(C(=O)O[CH]S(C)(=O)=O)c1 + [H] | 413.5 |
| H | CS(=O)(=O)COC(=O)c1ccccc1 | CS(=O)(=O)[CH]OC(=O)c1ccccc1 + [H] | 413.8 |
| fluoro | CS(=O)(=O)COC(=O)c1cccc(F)c1 | CS(=O)(=O)[CH]OC(=O)c1cccc(F)c1 + [H] | 414.7 |
| hydroxymethyl | CS(=O)(=O)COC(=O)c1cccc(CO)c1 | CS(=O)(=O)[CH]OC(=O)c1cccc(CO)c1 + [H] | 415.0 |
| carbamoyl | CS(=O)(=O)COC(=O)c1cccc(C(N)=O)c1 | CS(=O)(=O)[CH]OC(=O)c1cccc(C(N)=O)c1 + [H] | 415.1 |
| methyl | Cc1cccc(C(=O)OCS(C)(=O)=O)c1 | Cc1cccc(C(=O)O[CH]S(C)(=O)=O)c1 + [H] | 420.5 |
| mercapto | CS(=O)(=O)COC(=O)c1cccc(S)c1 | CS(=O)(=O)[CH]OC(=O)c1cccc(S)c1 + [H] | 420.5 |
| formyl | CS(=O)(=O)COC(=O)c1cccc(C=O)c1 | CS(=O)(=O)[CH]OC(=O)c1cccc(C=O)c1 + [H] | 422.5 |

| substituent | molecule | product | bond dissociation enthalpy (kJ/mol) |
| --- | --- | --- | --- |
| vinyl | C=CCCCCCC(C)=O | C=C[CH]CCCCC(C)=O + [H] | 357.1 |
| ethynyl | C#CCCCCCC(C)=O | C#C[CH]CCCCC(C)=O + [H] | 374.4 |
| methylthio | CSCCCCCC(C)=O | CS[CH]CCCCC(C)=O + [H] | 387.9 |
| amino | CC(=O)CCCCCN | CC(=O)CCCC[CH]N + [H] | 388.6 |
| nitro | CC(=O)CCCCC[N+](=O)[O-] | CC(=O)CCCC[CH][N+](=O)[O-] + [H] | 405.4 |
| hydroxymethyl | CC(=O)CCCCCCO | CC(=O)CCCC[CH]CO + [H] | 406.1 |
| acetoxy | CC(=O)CCCCCOC(C)=O | CC(=O)CCCC[CH]OC(C)=O + [H] | 408.6 |
| bromo | CC(=O)CCCCCBr | CC(=O)CCCC[CH]Br + [H] | 413.4 |
| tert-butyl | CC(=O)CCCCCC(C)(C)C | CC(=O)CCCC[CH]C(C)(C)C + [H] | 415.8 |
| fluoro | CC(=O)CCCCCF | CC(=O)CCCC[CH]F + [H] | 417.0 |
| trifluoromethyl | CC(=O)CCCCCC(F)(F)F | CC(=O)CCCC[CH]C(F)(F)F + [H] | 423.9 |
| H | CCCCCC(C)=O | [CH2]CCCCC(C)=O + [H] | 424.3 |

Proton affinity:

| substituent | molecule | product | proton affinity (kJ/mol) |
| --- | --- | --- | --- |
| cyano | N#CC(=O)COC(F)(F)F | N#CC(=[OH+])COC(F)(F)F | 696.1 |
| bromo | O=C(Br)COC(F)(F)F | [OH+]=C(Br)COC(F)(F)F | 722.5 |
| H | O=CCOC(F)(F)F | [OH+]=CCOC(F)(F)F | 747.7 |
| acetyl | CC(=O)C(=O)COC(F)(F)F | CC(=O)C(=[OH+])COC(F)(F)F | 753.4 |
| acetoxy | CC(=O)OC(=O)COC(F)(F)F | CC(=O)OC(=[OH+])COC(F)(F)F | 796.3 |
| phenoxy | O=C(COC(F)(F)F)Oc1ccccc1 | [OH+]=C(COC(F)(F)F)Oc1ccccc1 | 811.6 |
| tert-butyl | CC(C)(C)C(=O)COC(F)(F)F | CC(C)(C)C(=[OH+])COC(F)(F)F | 826.0 |
| amino | NC(=O)COC(F)(F)F | NC(=[OH+])COC(F)(F)F | 829.7 |
| phenyl | O=C(COC(F)(F)F)c1ccccc1 | [OH+]=C(COC(F)(F)F)c1ccccc1 | 848.2 |
| 2-furyl | O=C(COC(F)(F)F)c1ccco1 | [OH+]=C(COC(F)(F)F)c1ccco1 | 852.7 |
| dimethylamino | CN(C)C(=O)COC(F)(F)F | CN(C)C(=[OH+])COC(F)(F)F | 870.4 |